Enthalpies of homolysis, computed (isolated molecules, 298.15 K, some bonds left out, ±0.6 kcal/mol)

**COc1cccc(S(=O)(=O)OC)c1**

bond	radicals formed	enthalpy of homolysis (kcal/mol)
C-O	[CH3] + COS(=O)(=O)c1cccc([O])c1	68.0
C-O	C[O] + COS(=O)(=O)c1c[c]ccc1	103.1
C-S	COc1c[c]ccc1 + CO[S](=O)=O	89.2
O-S	COc1cccc([S](=O)=O)c1 + C[O]	80.4
C-O	COc1cccc(S([O])(=O)=O)c1 + [CH3]	86.9
C-H	[CH2]Oc1cccc(S(=O)(=O)OC)c1 + [H]	98.5
C-H	COc1[c]ccc(S(=O)(=O)OC)c1 + [H]	113.7
C-H	COc1c[c]cc(S(=O)(=O)OC)c1 + [H]	113.2
C-H	COc1cc[c]c(S(=O)(=O)OC)c1 + [H]	115.7
C-H	[CH2]OS(=O)(=O)c1cccc(OC)c1 + [H]	100.6
C-H	COc1[c]c(S(=O)(=O)OC)ccc1 + [H]	114.8

**CS(=O)COS(=O)(=O)c1ccccc1**

bond	radicals formed	enthalpy of homolysis (kcal/mol)
C-S	[CH3] + O=[S]COS(=O)(=O)c1ccccc1	56.1
C-S	C[S]=O + [CH2]OS(=O)(=O)c1ccccc1	51.1
C-O	[CH2]S(C)=O + [O]S(=O)(=O)c1ccccc1	84.7
C-S	CS(=O)CO[S](=O)=O + [c]1ccccc1	86.9
C-H	[CH2]S(=O)COS(=O)(=O)c1ccccc1 + [H]	102.6
C-H	CS(=O)[CH]OS(=O)(=O)c1ccccc1 + [H]	97.8
C-H	CS(=O)COS(=O)(=O)c1[c]cccc1 + [H]	114.7
C-H	CS(=O)COS(=O)(=O)c1c[c]ccc1 + [H]	113.3
C-H	CS(=O)COS(=O)(=O)c1cc[c]cc1 + [H]	112.9

**C[Si](C)(C)COS(=O)(=O)c1ccccc1**

bond	radicals formed	enthalpy of homolysis (kcal/mol)
C-Si	[CH3] + C[Si](C)COS(=O)(=O)c1ccccc1	93.3
C-Si	C[Si](C)C + [CH2]OS(=O)(=O)c1ccccc1	89.8
C-O	[CH2][Si](C)(C)C + [O]S(=O)(=O)c1ccccc1	84.5
O-S	C[Si](C)(C)C[O] + O=[S](=O)c1ccccc1	72.6
C-S	C[Si](C)(C)CO[S](=O)=O + [c]1ccccc1	88.6
C-H	[CH2][Si](C)(C)COS(=O)(=O)c1ccccc1 + [H]	101.6
C-H	C[Si](C)(C)[CH]OS(=O)(=O)c1ccccc1 + [H]	94.8
C-H	C[Si](C)(C)COS(=O)(=O)c1[c]cccc1 + [H]	114.8
C-H	C[Si](C)(C)COS(=O)(=O)c1c[c]ccc1 + [H]	113.2
C-H	C[Si](C)(C)COS(=O)(=O)c1cc[c]cc1 + [H]	113.0

**Cc1ccc(COS(=O)(=O)c2ccccc2)cc1**

bond	radicals formed	enthalpy of homolysis (kcal/mol)
C-C	[CH3] + O=S(=O)(OCc1cc[c]cc1)c1ccccc1	103.8
C-C	Cc1cc[c]cc1 + [CH2]OS(=O)(=O)c1ccccc1	105.5
C-O	[CH2]c1ccc(C)cc1 + [O]S(=O)(=O)c1ccccc1	77.8
O-S	Cc1ccc(C[O])cc1 + O=[S](=O)c1ccccc1	82.4
C-S	Cc1ccc(CO[S](=O)=O)cc1 + [c]1ccccc1	89.6
C-H	[CH2]c1ccc(COS(=O)(=O)c2ccccc2)cc1 + [H]	89.4
C-H	Cc1[c]cc(COS(=O)(=O)c2ccccc2)cc1 + [H]	112.7
C-H	Cc1c[c]c(COS(=O)(=O)c2ccccc2)cc1 + [H]	113.3
C-H	Cc1ccc([CH]OS(=O)(=O)c2ccccc2)cc1 + [H]	88.4
C-H	Cc1ccc(COS(=O)(=O)c2[c]cccc2)cc1 + [H]	114.7
C-H	Cc1ccc(COS(=O)(=O)c2c[c]ccc2)cc1 + [H]	113.2
C-H	Cc1ccc(COS(=O)(=O)c2cc[c]cc2)cc1 + [H]	113.0